Calculated conformers (isolated molecules, atoms numbered as in the SMILES, hydrogens last, ±0.004 eV):

c1cc(CN[C@@H]2Cc3n[nH]nc3[C@H]3NCNC[C@@H]32)n[nH]1

conformer: shape | energy above the lowest (eV)
- 1: C2-C3-C4-N5 133°; C3-C4-N5-C6 -61°; C4-N5-C6-C7 -79°; C12 on C13 equatorial; C6 on C18 equatorial | 0.000
- 2: C2-C3-C4-N5 80°; C3-C4-N5-C6 58°; C4-N5-C6-C7 -93°; C12 on C13 equatorial; C6 on C18 equatorial | 0.013
- 3: C2-C3-C4-N5 57°; C3-C4-N5-C6 -177°; C4-N5-C6-C7 -70°; C12 on C13 equatorial; C6 on C18 equatorial | 0.014
- 4: C2-C3-C4-N5 40°; C3-C4-N5-C6 91°; C4-N5-C6-C7 -67°; C12 on C13 equatorial; C6 on C18 equatorial | 0.021
- 5: C2-C3-C4-N5 118°; C3-C4-N5-C6 171°; C4-N5-C6-C7 -75°; C12 on C13 equatorial; C6 on C18 equatorial | 0.034

c1cc(CN[C@@H]2Cc3n[nH]nc3[C@H]3NCNC[C@H]32)n[nH]1

- 1: C2-C3-C4-N5 158°; C3-C4-N5-C6 -65°; C4-N5-C6-C7 -77°; C12 on C13 equatorial; C6 on C18 axial | 0.000
- 2: C2-C3-C4-N5 -65°; C3-C4-N5-C6 -54°; C4-N5-C6-C7 -69°; C12 on C13 equatorial; C6 on C18 axial | 0.045
- 3: C2-C3-C4-N5 -145°; C3-C4-N5-C6 -163°; C4-N5-C6-C7 63°; C12 on C13 equatorial; C6 on C18 axial | 0.105
- 4: C2-C3-C4-N5 -62°; C3-C4-N5-C6 -67°; C4-N5-C6-C7 66°; C12 on C13 equatorial; C6 on C18 axial | 0.124
- 5: C2-C3-C4-N5 73°; C3-C4-N5-C6 91°; C4-N5-C6-C7 54°; C12 on C13 equatorial; C6 on C18 axial | 0.133